# Reaction energies (calculated, isolated molecules, 298.15 K, ±3 kJ/mol)

{"reaction": "CCN1CCC(C(=O)O)CC1 = CCN1CCCCC1 + carbon dioxide (O=C=O)", "heat_of_reaction_kj_per_mol": -22.1, "delta_g_kj_per_mol": -66.5}
{"reaction": "CC(C)(CN)C1CC1 + methane (C) = CC(C)CN + methylcyclopropane (CC1CC1)", "heat_of_reaction_kj_per_mol": 19.3, "delta_g_kj_per_mol": 8.0}
{"reaction": "CC(C)(CN)C1CC1 + chlorine (ClCl) = CC(C)(C(N)Cl)C1CC1 + hydrogen chloride (Cl)", "heat_of_reaction_kj_per_mol": -150.2, "delta_g_kj_per_mol": -146.5}
{"reaction": "COCC(O)C(=O)CB(O)O + methylamine (CN) = CN=C(CB(O)O)C(O)COC + water (O)", "heat_of_reaction_kj_per_mol": -6.7, "delta_g_kj_per_mol": -2.5}
{"reaction": "COCC(O)C(=O)CB(O)O + water (O) = COCC(O)C(O)(O)CB(O)O", "heat_of_reaction_kj_per_mol": -17.3, "delta_g_kj_per_mol": 31.2}